Computed forces (±0.009 eV/Å), one bond to hydrogen stretched or pressed. Atoms in the order of the SMILES, hydrogens last

molecule                                    bond     relaxed length (Å)  length (Å)  force on H, away from its neighbour (eV/Å)  energy above the relaxed shape (eV)
C#C/C=C(/C)c1ccc(F)cc1                      C5–H17   1.08                1.20        -2.67                                       0.16
O=NOCc1ccccc1                               C4–H11   1.09                1.19        -2.66                                       0.16
COc1ccc([C@H]2CC[C@@H]([N+](=O)[O-])C2)cc1  C9–H25   1.08                1.19        -2.66                                       0.16
[N-]=[N+]=CC1CCCC1                          C8–H18   1.09                1.31        -3.86                                       0.52
C[S@](=O)/C=C/C=N/c1ccc(N)cc1               N12–H24  1.00                0.88        8.14                                        0.43
CO[C@](O)([SiH3])C[C@H]1CO1                 O4–H13   0.97                1.25        -5.26                                       1.08
CC(=O)O[SiH2]Cc1ccc(F)cc1                   C6–H20   1.10                1.42        -4.51                                       1.00